Distorted molecules: computed positions (Å) and forces (eV/Å, ±0.009); atoms in the order of the SMILES, hydrogens last

C/C=C/[C@@H]1C[C@@H]1[N+](=O)[O-]:

Energy above the relaxed shape: 0.525 eV

atom x y z Fx Fy Fz
C1 0.064 1.136 2.614 -0.692 -1.506 2.802
C2 -0.012 0.141 1.504 0.014 -0.069 0.248
C3 -0.808 0.258 0.442 -0.043 0.037 0.010
C4 -0.879 -0.714 -0.672 0.031 0.001 -0.025
C5 0.239 -1.652 -1.005 -0.040 0.008 -0.033
C6 -0.062 -0.529 -1.941 -0.003 -0.006 -0.009
N7 0.859 0.607 -1.989 0.011 0.015 0.000
O8 1.770 0.664 -1.178 -0.013 0.002 -0.002
O9 0.623 1.452 -2.843 0.007 -0.016 0.009
H10 1.074 1.540 2.695 -0.047 -0.105 0.199
H11 -0.219 0.577 3.764 0.846 1.688 -3.417
H12 -0.623 1.963 2.451 -0.085 -0.066 0.167
H13 0.639 -0.724 1.577 0.004 0.017 0.000
H14 -1.464 1.118 0.363 -0.020 -0.002 0.005
H15 -1.877 -1.069 -0.899 0.002 0.005 0.016
H16 0.001 -2.647 -1.346 -0.003 -0.003 0.002
H17 1.153 -1.542 -0.446 0.031 -0.002 0.023
H18 -0.530 -0.674 -2.899 -0.001 0.003 0.005

COC(=O)[C@@H](O)/C=C/c1ccc(C(F)(F)F)cc1:

Energy above the relaxed shape: 0.620 eV

atom x y z Fx Fy Fz
C1 3.518 0.753 3.575 5.101 1.954 -8.842
O2 2.555 1.374 2.644 -0.513 -0.204 0.924
C3 2.949 1.703 1.417 0.333 -0.291 0.522
O4 4.064 1.545 0.985 0.075 -0.006 -0.037
C5 1.826 2.311 0.591 -0.043 0.013 0.049
O6 2.341 2.737 -0.638 -0.017 -0.003 0.020
C7 0.705 1.317 0.443 0.000 0.018 0.034
C8 0.310 0.845 -0.741 -0.016 -0.009 -0.040
C9 -0.783 -0.109 -0.962 0.009 0.005 -0.015
C10 -1.220 -0.337 -2.267 0.000 0.000 -0.001
C11 -2.262 -1.218 -2.536 -0.009 0.005 -0.018
C12 -2.874 -1.890 -1.489 0.013 0.006 -0.014
C13 -4.013 -2.831 -1.734 -0.007 -0.009 -0.001
F14 -4.216 -3.060 -3.034 0.007 0.007 0.011
F15 -5.163 -2.356 -1.233 -0.001 -0.003 -0.001
F16 -3.806 -4.019 -1.149 -0.003 -0.004 0.001
C17 -2.445 -1.685 -0.178 -0.015 0.004 -0.018
C18 -1.410 -0.804 0.080 0.000 -0.014 0.009
H19 4.395 1.480 3.600 -1.167 -0.934 0.597
H20 3.949 -0.125 2.992 -0.695 0.732 1.221
H21 3.095 0.557 4.405 -3.107 -1.244 5.575
H22 1.451 3.174 1.153 0.010 -0.011 -0.016
H23 3.265 2.459 -0.654 0.025 -0.009 -0.001
H24 0.224 1.023 1.368 0.014 0.002 -0.008
H25 0.818 1.210 -1.625 -0.005 -0.005 0.005
H26 -0.740 0.187 -3.083 -0.001 -0.002 0.005
H27 -2.591 -1.380 -3.551 0.009 0.001 0.021
H28 -2.919 -2.221 0.632 -0.001 -0.002 0.013
H29 -1.080 -0.667 1.099 0.005 0.003 0.008

CC(=O)NC1=CCC[C@@H]1C(C)C:

Energy above the relaxed shape: 9.252 eV

atom x y z Fx Fy Fz
C1 1.382 -3.940 0.477 5.307 -0.543 -2.431
C2 0.579 -2.829 0.975 -0.630 6.160 7.597
O3 -0.002 -2.808 2.129 0.907 -1.900 -3.943
N4 0.824 -1.399 0.564 4.568 -5.482 -5.773
C5 0.379 -0.170 0.804 -2.211 -1.430 3.419
C6 -0.391 0.100 1.893 -0.886 -9.048 1.109
C7 -0.924 1.332 1.846 -2.678 5.590 1.401
C8 -0.008 1.925 0.729 -2.300 11.509 6.213
C9 0.561 1.004 -0.030 1.458 -5.689 -6.427
C10 -0.291 0.856 -1.502 4.566 -2.123 0.916
C11 0.264 2.158 -2.469 -2.391 -4.117 2.816
C12 -1.841 0.591 -1.263 4.818 4.774 2.425
H13 2.446 -3.677 -0.166 -2.686 0.561 1.769
H14 1.953 -4.783 1.064 -2.538 1.635 -0.358
H15 0.860 -4.181 -0.399 -0.915 -1.919 -1.096
H16 1.494 -1.393 -0.307 -1.726 -0.143 2.124
H17 -0.964 -0.860 2.557 2.323 3.024 -1.915
H18 -2.101 1.361 1.640 2.367 0.108 0.303
H19 -0.738 1.764 2.903 -0.703 0.344 -1.700
H20 0.877 2.732 1.342 -2.400 -2.462 -1.616
H21 -0.561 2.708 0.155 0.329 -0.404 0.407
H22 1.597 1.158 -0.228 0.775 0.199 -0.679
H23 0.371 -0.293 -2.023 -2.341 3.169 1.251
H24 -0.309 2.877 -1.893 0.884 1.134 -0.493
H25 -0.317 1.829 -3.322 0.819 0.802 -0.940
H26 1.365 2.019 -2.388 -1.077 0.823 -0.563
H27 -2.294 1.477 -0.832 -0.201 0.058 -0.159
H28 -2.037 0.435 -2.184 -2.863 -1.270 -6.056
H29 -1.917 -0.195 -0.664 -0.575 -3.363 2.400

CN(C)CC(S)=C=O:

Energy above the relaxed shape: 4.308 eV

atom x y z Fx Fy Fz
C1 -0.543 1.220 1.696 2.728 -2.199 1.195
N2 -0.011 0.169 0.727 -0.445 0.500 4.846
C3 1.358 0.396 0.541 0.504 -1.136 -7.613
C4 -0.808 -0.014 -0.433 -4.624 8.740 6.189
C5 -0.635 -1.108 -1.120 1.917 -3.950 -4.605
S6 -0.892 -2.670 -0.681 -0.401 -3.982 1.897
C7 -0.101 -1.088 -2.290 5.495 2.500 -11.065
O8 0.494 -0.841 -3.527 -4.505 -2.144 9.000
H9 -0.523 2.224 1.323 0.076 0.607 -0.297
H10 -1.452 0.954 2.125 -2.270 -0.457 -0.296
H11 0.033 1.112 2.707 -0.082 0.557 -2.109
H12 1.688 -0.515 -0.270 -0.421 2.305 2.052
H13 2.089 0.366 1.262 0.773 -0.069 2.347
H14 1.512 1.342 -0.138 0.084 -1.099 1.168
H15 -0.715 0.957 -0.960 -0.404 -0.502 -0.829
H16 -1.920 -0.031 0.064 2.115 0.153 -1.357
H17 0.130 -2.839 0.228 -0.540 0.177 -0.525

C#C[C@@H]1CC[C@@H](NC(C)=O)C1:

Energy above the relaxed shape: 1.562 eV

atom x y z Fx Fy Fz
C1 -2.287 2.033 2.646 3.832 0.207 -3.355
C2 -1.344 2.062 1.806 -3.463 -0.220 2.495
C3 -0.312 1.952 0.727 -3.547 -3.856 1.532
C4 -0.944 1.677 -0.638 2.832 -1.966 -0.271
C5 -1.273 0.161 -0.579 0.429 0.255 -0.993
C6 -0.220 -0.454 0.413 -3.648 0.091 1.712
N7 0.512 -1.521 -0.145 -1.763 -2.816 4.250
C8 1.260 -1.372 -1.157 4.404 -0.471 -5.767
C9 2.050 -2.608 -1.612 0.772 -0.671 4.696
O10 1.489 -0.365 -1.868 -1.226 -0.366 1.732
C11 0.543 0.703 1.018 0.609 1.058 -4.922
H12 -3.041 2.133 3.376 -0.252 -0.028 0.264
H13 0.231 2.768 0.788 2.758 4.047 -0.070
H14 -0.088 1.778 -1.375 -1.142 0.094 0.583
H15 -1.764 2.259 -0.901 -1.264 1.185 -0.331
H16 -2.314 -0.006 -0.287 0.286 -0.037 0.347
H17 -1.163 -0.290 -1.587 0.004 0.255 0.610
H18 -0.846 -0.922 1.233 0.742 0.460 -0.751
H19 0.475 -2.477 0.368 0.246 2.567 -1.604
H20 1.724 -3.586 -1.166 -0.008 0.826 -0.546
H21 2.148 -2.658 -2.615 -0.109 -0.089 -3.205
H22 3.100 -2.481 -1.220 -0.951 0.043 -0.300
H23 0.826 0.561 1.977 0.835 -0.293 3.007
H24 1.426 0.857 0.339 -0.379 -0.275 0.886

C=CC/C=C/[C@@H](C=O)Oc1ccccc1:

Energy above the relaxed shape: 0.291 eV

atom x y z Fx Fy Fz
C1 -4.357 2.384 1.794 -0.013 -0.006 0.008
C2 -3.800 2.012 0.644 0.001 -0.008 -0.021
C3 -2.532 2.586 0.097 0.015 -0.018 0.012
C4 -1.410 1.595 -0.048 -0.027 -0.001 0.009
C5 -1.426 0.357 0.445 -0.012 0.035 -0.003
C6 -0.310 -0.631 0.282 0.019 -0.011 0.026
C7 -0.833 -1.737 -0.624 -0.014 -0.011 -0.028
O8 -1.424 -2.704 -0.218 0.003 0.000 -0.001
O9 0.798 0.008 -0.311 0.028 0.044 -0.031
C10 1.959 -0.711 -0.410 0.259 -0.113 -0.039
C11 2.119 -2.018 0.038 -0.030 0.014 0.011
C12 3.356 -2.644 -0.123 0.048 0.298 -0.129
C13 4.417 -1.983 -0.719 0.671 1.354 -0.727
C14 4.310 -0.630 -1.198 -5.389 -3.371 3.011
C15 3.023 -0.037 -1.010 1.692 0.010 -0.554
H16 -5.278 1.940 2.144 0.001 0.004 -0.002
H17 -3.906 3.147 2.414 0.008 0.006 0.008
H18 -4.276 1.239 0.049 0.004 0.008 0.003
H19 -2.198 3.412 0.730 -0.004 -0.008 -0.006
H20 -2.725 3.020 -0.889 -0.002 0.004 0.001
H21 -0.529 1.934 -0.577 0.018 0.006 -0.011
H22 -2.287 -0.020 0.983 0.008 -0.006 0.000
H23 -0.049 -1.062 1.253 -0.003 -0.007 -0.006
H24 -0.667 -1.552 -1.701 0.003 -0.001 0.018
H25 1.312 -2.561 0.506 -0.005 -0.002 0.002
H26 3.476 -3.660 0.224 0.035 0.019 -0.020
H27 5.371 -2.478 -0.840 -0.027 -0.144 0.066
H28 5.064 -0.143 -1.626 2.864 1.850 -1.625
H29 2.870 0.978 -1.346 -0.153 0.055 0.030